# Calculated effects of one substituent (isolated molecules, 298.15 K, from a machine-learned potential, ±0.5 kcal/mol)

## Bond dissociation enthalpy

substituent,molecule,product,bond dissociation enthalpy (kcal/mol)
methylsulfonyl,CS(=O)(=O)CC(O)CS,CS(=O)(=O)C[C](O)CS + [H],90.4
tert-butyl,CC(C)(C)CC(O)CS,CC(C)(C)C[C](O)CS + [H],92.2
nitro,O=[N+]([O-])CC(O)CS,O=[N+]([O-])C[C](O)CS + [H],92.2
H,CC(O)CS,C[C](O)CS + [H],93.4
methyl,CCC(O)CS,CC[C](O)CS + [H],93.7

## Proton affinity

substituent,molecule,product,proton affinity (kcal/mol)
bromo,NC(CBr)Cc1ccccc1,[NH3+]C(CBr)Cc1ccccc1,222.7
ethynyl,C#CCC(N)Cc1ccccc1,C#CCC([NH3+])Cc1ccccc1,225.3
chloromethyl,NC(CCCl)Cc1ccccc1,[NH3+]C(CCCl)Cc1ccccc1,227.1
2-furyl,NC(Cc1ccccc1)Cc1ccco1,[NH3+]C(Cc1ccccc1)Cc1ccco1,230.5
benzyl,NC(CCc1ccccc1)Cc1ccccc1,[NH3+]C(CCc1ccccc1)Cc1ccccc1,234.2

substituent,molecule,product,proton affinity (kcal/mol)
bromo,CC(C)c1ccc(Br)nn1,CC(C)c1ccc(Br)[nH+]n1,220.2
ethynyl,C#Cc1ccc(C(C)C)nn1,C#Cc1ccc(C(C)C)n[nH+]1,225.1
methyl,Cc1ccc(C(C)C)nn1,Cc1ccc(C(C)C)n[nH+]1,229.1
amino,CC(C)c1ccc(N)nn1,CC(C)c1ccc(N)[nH+]n1,231.0
phenyl,CC(C)c1ccc(-c2ccccc2)nn1,CC(C)c1ccc(-c2ccccc2)[nH+]n1,231.1